## Bond dissociation enthalpies, computed (isolated molecules, 298.15 K, from a machine-learned potential, ±0.02 eV)

### O=C(NCS)OCCl

bond: radicals formed | bond dissociation enthalpy (eV)
C-S: [CH2]NC(=O)OCCl + sulfanyl radical ([SH]) | 3.069
C-Cl: [CH2]OC(=O)NCS + chlorine atom ([Cl]) | 3.593
C-O: [O]C(=O)NCS + [CH2]Cl | 3.807
S-H: O=C(NC[S])OCCl + hydrogen atom ([H]) | 3.840
C-N: [NH]C(=O)OCCl + [CH2]S | 3.981
C-H: O=C(N[CH]S)OCCl + hydrogen atom ([H]) | 4.061
C-O: O=[C]NCS + [O]CCl | 4.222
C-H: O=C(NCS)O[CH]Cl + hydrogen atom ([H]) | 4.288
C-N: O=[C]OCCl + [NH]CS | 4.466
N-H: O=C([N]CS)OCCl + hydrogen atom ([H]) | 4.726

### O=C(NCS)OCO

C-S: [CH2]NC(=O)OCO + sulfanyl radical ([SH]) | 3.006
S-H: O=C(NC[S])OCO + hydrogen atom ([H]) | 3.832
C-N: [NH]C(=O)OCO + [CH2]S | 3.979
C-H: O=C(N[CH]S)OCO + hydrogen atom ([H]) | 4.012
C-O: [O]C(=O)NCS + [CH2]O | 4.114
C-H: O=C(NCS)O[CH]O + hydrogen atom ([H]) | 4.258
C-O: O=[C]NCS + [O]CO | 4.346
C-O: [CH2]OC(=O)NCS + hydroxyl radical ([OH]) | 4.393
C-N: O=[C]OCO + [NH]CS | 4.477
O-H: [O]COC(=O)NCS + hydrogen atom ([H]) | 4.665
N-H: O=C([N]CS)OCO + hydrogen atom ([H]) | 4.721